Acidities, computed (isolated molecules, 298.15 K, machine-learned potential, ±0.6 kcal/mol)

C=CCC(=O)Nc1cccc(OC)c1:

| ion formed | atom | deprotonation enthalpy (kcal/mol) |
| --- | --- | --- |
| C=CCC(=O)[N-]c1cccc(OC)c1 | N | 346.0 |
| C=C[CH-]C(=O)Nc1cccc(OC)c1 | C | 353.8 |

C=CCC(=O)Nc1cccc(S(C)(=O)=O)c1:

| ion formed | atom | deprotonation enthalpy (kcal/mol) |
| --- | --- | --- |
| C=CCC(=O)[N-]c1cccc(S(C)(=O)=O)c1 | N | 336.9 |
| C=C[CH-]C(=O)Nc1cccc(S(C)(=O)=O)c1 | C | 345.4 |
| C=CCC(=O)Nc1cccc(S([CH2-])(=O)=O)c1 | C | 361.0 |

C=CCC(=O)Nc1cccc(S)c1:

| ion formed | atom | deprotonation enthalpy (kcal/mol) |
| --- | --- | --- |
| C=CCC(=O)Nc1cccc([S-])c1 | S | 334.5 |
| C=CCC(=O)[N-]c1cccc(S)c1 | N | 343.1 |
| C=C[CH-]C(=O)Nc1cccc(S)c1 | C | 350.7 |

C=CCC(=O)Nc1cccc([N+](=O)[O-])c1:

| ion formed | atom | deprotonation enthalpy (kcal/mol) |
| --- | --- | --- |
| C=CCC(=O)[N-]c1cccc([N+](=O)[O-])c1 | N | 336.4 |
| C=C[CH-]C(=O)Nc1cccc([N+](=O)[O-])c1 | C | 344.5 |

C=CCC(=O)Nc1ccccc1:

| ion formed | atom | deprotonation enthalpy (kcal/mol) |
| --- | --- | --- |
| C=CCC(=O)[N-]c1ccccc1 | N | 347.0 |
| C=C[CH-]C(=O)Nc1ccccc1 | C | 352.7 |

C=Cc1cccc(NC(=O)CBr)c1:

| ion formed | atom | deprotonation enthalpy (kcal/mol) |
| --- | --- | --- |
| C=Cc1cccc([N-]C(=O)CBr)c1 | N | 341.7 |
| C=Cc1cccc(NC(=O)[CH-]Br)c1 | C | 356.7 |

C=Cc1cccc(NC(=O)CC#N)c1:

| ion formed | atom | deprotonation enthalpy (kcal/mol) |
| --- | --- | --- |
| C=Cc1cccc(NC(=O)[CH-]C#N)c1 | C | 335.8 |
| C=Cc1cccc([N-]C(=O)CC#N)c1 | N | 336.7 |

C=Cc1cccc(NC(=O)CC(=O)O)c1:

| ion formed | atom | deprotonation enthalpy (kcal/mol) |
| --- | --- | --- |
| C=Cc1cccc(NC(=O)CC(=O)[O-])c1 | O | 324.5 |
| C=Cc1cccc([N-]C(=O)CC(=O)O)c1 | N | 329.2 |
| C=Cc1cccc(NC(=O)[CH-]C(=O)O)c1 | C | 333.2 |

C=Cc1cccc(NC(=O)CC(=O)OC)c1:

| ion formed | atom | deprotonation enthalpy (kcal/mol) |
| --- | --- | --- |
| C=Cc1cccc(NC(=O)[CH-]C(=O)OC)c1 | C | 336.3 |
| C=Cc1cccc([N-]C(=O)CC(=O)OC)c1 | N | 343.9 |

C=Cc1cccc(NC(=O)CC(C)C)c1:

| ion formed | atom | deprotonation enthalpy (kcal/mol) |
| --- | --- | --- |
| C=Cc1cccc([N-]C(=O)CC(C)C)c1 | N | 345.9 |
| C=Cc1cccc(NC(=O)[CH-]C(C)C)c1 | C | 364.6 |

C=Cc1cccc(NC(=O)CC(F)(F)F)c1:

| ion formed | atom | deprotonation enthalpy (kcal/mol) |
| --- | --- | --- |
| C=Cc1cccc([N-]C(=O)CC(F)(F)F)c1 | N | 338.5 |
| C=Cc1cccc(NC(=O)[CH-]C(F)(F)F)c1 | C | 347.2 |

C=Cc1cccc(NC(=O)CC)c1:

| ion formed | atom | deprotonation enthalpy (kcal/mol) |
| --- | --- | --- |
| C=Cc1cccc([N-]C(=O)CC)c1 | N | 347.0 |
| C=Cc1cccc(NC(=O)[CH-]C)c1 | C | 366.4 |